Conformers, calculated (gas phase, atoms numbered as in the SMILES, hydrogens last, from a machine-learned potential, ±0.1 kcal/mol)

NN[C@@H](O)CCOc1ccc(C(F)(F)F)nn1

{"conformer": "1", "shape": "H18-N1-N2-C3 -35°; N1-N2-C3-O4 61°; N2-C3-O4-H22 -158°; N2-C3-C5-C6 77°; C3-C5-C6-O7 -71°", "energy_above_the_lowest_kcal_per_mol": 0.00}
{"conformer": "2", "shape": "H18-N1-N2-C3 85°; N1-N2-C3-O4 57°; N2-C3-O4-H22 -164°; N2-C3-C5-C6 61°; C3-C5-C6-O7 171°", "energy_above_the_lowest_kcal_per_mol": 0.28}
{"conformer": "3", "shape": "H18-N1-N2-C3 164°; N1-N2-C3-O4 64°; N2-C3-O4-H22 164°; N2-C3-C5-C6 168°; C3-C5-C6-O7 65°", "energy_above_the_lowest_kcal_per_mol": 0.65}
{"conformer": "4", "shape": "H18-N1-N2-C3 163°; N1-N2-C3-O4 64°; N2-C3-O4-H22 -157°; N2-C3-C5-C6 63°; C3-C5-C6-O7 175°", "energy_above_the_lowest_kcal_per_mol": 0.81}
{"conformer": "5", "shape": "H18-N1-N2-C3 86°; N1-N2-C3-O4 54°; N2-C3-O4-H22 -146°; N2-C3-C5-C6 179°; C3-C5-C6-O7 -178°", "energy_above_the_lowest_kcal_per_mol": 1.03}

CC(=O)c1oc(C(=O)Nc2cnccn2)cc1C(=O)NCC#N

{"conformer": "1", "shape": "C1-C2-C4-O5 -1°; O5-C6-C7-O8 -180°; C6-C7-N9-C10 -179°; C7-N9-C10-C11 -1°; C16-C17-C18-O19 2°; hydrogen bond N20-H···O3 1.79 Å", "energy_above_the_lowest_kcal_per_mol": 0.00}
{"conformer": "2", "shape": "C1-C2-C4-O5 0°; O5-C6-C7-O8 180°; C6-C7-N9-C10 -179°; C7-N9-C10-C11 0°; C16-C17-C18-O19 -2°; hydrogen bond N20-H···O3 1.79 Å", "energy_above_the_lowest_kcal_per_mol": 0.43}
{"conformer": "3", "shape": "C1-C2-C4-O5 -4°; O5-C6-C7-O8 -150°; C6-C7-N9-C10 20°; C7-N9-C10-C11 28°; C16-C17-C18-O19 3°; hydrogen bond N20-H···O3 1.79 Å", "energy_above_the_lowest_kcal_per_mol": 5.99}
{"conformer": "4", "shape": "C1-C2-C4-O5 171°; O5-C6-C7-O8 -179°; C6-C7-N9-C10 180°; C7-N9-C10-C11 -1°; C16-C17-C18-O19 140°", "energy_above_the_lowest_kcal_per_mol": 6.33}
{"conformer": "5", "shape": "C1-C2-C4-O5 2°; O5-C6-C7-O8 177°; C6-C7-N9-C10 179°; C7-N9-C10-C11 -174°; C16-C17-C18-O19 -3°; hydrogen bond N20-H···O3 1.79 Å", "energy_above_the_lowest_kcal_per_mol": 7.43}

C=C[C@@H](N/C=C/C(C)C)S(C)(=O)=O

{"conformer": "1", "shape": "C1-C2-C3-N4 161°; C2-C3-N4-C5 -73°; C3-N4-C5-C6 11°; C5-C6-C7-C8 121°; C2-C3-S10-C11 -48°; hydrogen bond N4-H···O12 2.22 Å", "energy_above_the_lowest_kcal_per_mol": 0.00}
{"conformer": "2", "shape": "C1-C2-C3-N4 0°; C2-C3-N4-C5 -78°; C3-N4-C5-C6 -7°; C5-C6-C7-C8 120°; C2-C3-S10-C11 166°", "energy_above_the_lowest_kcal_per_mol": 0.05}
{"conformer": "3", "shape": "C1-C2-C3-N4 -12°; C2-C3-N4-C5 -71°; C3-N4-C5-C6 -141°; C5-C6-C7-C8 115°; C2-C3-S10-C11 -58°", "energy_above_the_lowest_kcal_per_mol": 0.36}
{"conformer": "4", "shape": "C1-C2-C3-N4 9°; C2-C3-N4-C5 -148°; C3-N4-C5-C6 13°; C5-C6-C7-C8 123°; C2-C3-S10-C11 170°", "energy_above_the_lowest_kcal_per_mol": 0.41}
{"conformer": "5", "shape": "C1-C2-C3-N4 -13°; C2-C3-N4-C5 -71°; C3-N4-C5-C6 -141°; C5-C6-C7-C8 -1°; C2-C3-S10-C11 -58°", "energy_above_the_lowest_kcal_per_mol": 0.61}

C=C[C@@H](N/C=C\C(C)C)S(C)(=O)=O

{"conformer": "1", "shape": "C1-C2-C3-N4 7°; C2-C3-N4-C5 -151°; C3-N4-C5-C6 -145°; C5-C6-C7-C8 -86°; C2-C3-S10-C11 168°", "energy_above_the_lowest_kcal_per_mol": 0.00}
{"conformer": "2", "shape": "C1-C2-C3-N4 146°; C2-C3-N4-C5 -63°; C3-N4-C5-C6 -146°; C5-C6-C7-C8 116°; C2-C3-S10-C11 -52°; hydrogen bond N4-H···O13 2.29 Å", "energy_above_the_lowest_kcal_per_mol": 1.71}
{"conformer": "3", "shape": "C1-C2-C3-N4 -13°; C2-C3-N4-C5 -157°; C3-N4-C5-C6 147°; C5-C6-C7-C8 -153°; C2-C3-S10-C11 -66°", "energy_above_the_lowest_kcal_per_mol": 2.13}
{"conformer": "4", "shape": "C1-C2-C3-N4 129°; C2-C3-N4-C5 -164°; C3-N4-C5-C6 -145°; C5-C6-C7-C8 -115°; C2-C3-S10-C11 49°", "energy_above_the_lowest_kcal_per_mol": 2.37}
{"conformer": "5", "shape": "C1-C2-C3-N4 7°; C2-C3-N4-C5 -147°; C3-N4-C5-C6 49°; C5-C6-C7-C8 129°; C2-C3-S10-C11 165°", "energy_above_the_lowest_kcal_per_mol": 2.52}

C=C[C@@H](COC)OC/C=C/C(=O)OC

{"conformer": "1", "shape": "C1-C2-C3-C4 -110°; C2-C3-C4-O5 -58°; C3-C4-O5-C6 -180°; C2-C3-O7-C8 82°; C3-O7-C8-C9 84°", "energy_above_the_lowest_kcal_per_mol": 0.00}
{"conformer": "2", "shape": "C1-C2-C3-C4 119°; C2-C3-C4-O5 51°; C3-C4-O5-C6 176°; C2-C3-O7-C8 64°; C3-O7-C8-C9 67°", "energy_above_the_lowest_kcal_per_mol": 0.11}
{"conformer": "3", "shape": "C1-C2-C3-C4 119°; C2-C3-C4-O5 53°; C3-C4-O5-C6 177°; C2-C3-O7-C8 70°; C3-O7-C8-C9 -180°", "energy_above_the_lowest_kcal_per_mol": 0.25}
{"conformer": "4", "shape": "C1-C2-C3-C4 120°; C2-C3-C4-O5 -64°; C3-C4-O5-C6 178°; C2-C3-O7-C8 70°; C3-O7-C8-C9 177°", "energy_above_the_lowest_kcal_per_mol": 0.36}
{"conformer": "5", "shape": "C1-C2-C3-C4 -107°; C2-C3-C4-O5 -168°; C3-C4-O5-C6 81°; C2-C3-O7-C8 82°; C3-O7-C8-C9 -171°", "energy_above_the_lowest_kcal_per_mol": 1.19}

COC[C@H]1C=C[C@@H](CN)C=C1

{"conformer": "1", "shape": "C1-O2-C3-C4 -180°; O2-C3-C4-C5 -63°; C6-C7-C8-N9 62°; C7-C8-N9-H23 57°", "energy_above_the_lowest_kcal_per_mol": 0.00}
{"conformer": "2", "shape": "C1-O2-C3-C4 179°; O2-C3-C4-C5 173°; C6-C7-C8-N9 62°; C7-C8-N9-H23 -58°", "energy_above_the_lowest_kcal_per_mol": 0.12}
{"conformer": "3", "shape": "C1-O2-C3-C4 80°; O2-C3-C4-C5 59°; C6-C7-C8-N9 62°; C7-C8-N9-H23 59°", "energy_above_the_lowest_kcal_per_mol": 1.41}
{"conformer": "4", "shape": "C1-O2-C3-C4 -177°; O2-C3-C4-C5 63°; C6-C7-C8-N9 -62°; C7-C8-N9-H23 -56°", "energy_above_the_lowest_kcal_per_mol": 1.59}
{"conformer": "5", "shape": "C1-O2-C3-C4 177°; O2-C3-C4-C5 172°; C6-C7-C8-N9 -62°; C7-C8-N9-H23 62°", "energy_above_the_lowest_kcal_per_mol": 1.63}